# (CdSe)2 clusters by shape (machine-learned potential, ±0.017 eV), calculated

shape: chain, flat ring
neighbours per atom: 1.5, 2.0
length × width × height (Å): 5.5 × 2.2 × 0.0, 3.5 × 2.4 × 0.0
energy above the lowest (eV): 0.93, 0.00

Lowest (Å):
atom,x,y,z
Cd,-2.125,0.260,-0.162
Cd,0.122,0.125,1.462
Se,-1.989,1.367,2.114
Se,-0.014,-0.983,-0.814

# (NaBr)2 clusters by shape (±1.7 kJ/mol)

| shape | neighbours per atom | length × width × height (Å) | energy above the lowest (kJ/mol) |
| --- | --- | --- | --- |
| flat ring | 2.0 | 3.3 × 2.6 × 0.0 | 0 |
| chain | 1.5 | 7.8 × 0.0 × 0.0 | 107 |

Lowest (Å):
Na (0.02, 0.32, 0.28); Br (0.00, -0.08, 2.93); Br (0.03, 2.99, 0.01); Na (0.02, 2.59, 2.66)

# (RbCl)5 clusters by shape (±0.4 kcal/mol)

| shape | neighbours per atom | length × width × height (Å) | energy above the lowest (kcal/mol) |
| --- | --- | --- | --- |
| flat ring | 2.0 | 9.6 × 9.3 × 0.1 | 32.1 |
| flat sheet | 2.6 | 12.3 × 3.2 × 0.1 | 15.3 |
| irregular | 3.4 | 5.9 × 5.9 × 3.6 | 0.0 |

Lowest (Å):
10
Rb5Cl5
Rb      2.031      0.832      1.102
Rb     -2.138     -2.755     -1.948
Cl      1.632      2.038     -1.619
Cl      3.474     -1.637      0.183
Rb     -1.340      1.618     -1.690
Rb      1.624     -1.139     -2.498
Rb      1.239     -3.530      0.848
Cl      0.498     -4.193     -1.986
Cl     -1.336     -0.526     -3.794
Cl     -0.620     -0.897      0.279

# (RbF)6 clusters by shape (±0.4 kcal/mol)

| shape | neighbours per atom | length × width × height (Å) | energy above the lowest (kcal/mol) |
| --- | --- | --- | --- |
| block of 2 × 2 × 3 atoms | 3.3 | 5.3 × 2.9 × 2.8 | 0.0 |
| six-sided drum | 3.0 | 5.3 × 4.6 × 2.8 | 5.0 |
| flat ring | 2.0 | 9.7 × 9.2 × 0.1 | 55.3 |
| flat sheet | 2.7 | 12.9 × 3.0 × 0.0 | 32.5 |

Lowest (Å):
Rb 0.549 -1.190 1.259
Rb -0.165 2.570 1.071
Rb -3.008 0.072 0.585
F 1.250 -1.102 -3.257
F -1.150 0.539 2.297
F 1.419 0.923 -0.246
Rb 3.104 -0.639 -1.542
Rb 0.254 -3.131 -2.036
F 2.091 -2.650 -0.306
Rb -0.451 0.627 -2.219
F -2.001 2.082 -0.657
F -1.324 -1.485 -0.715